Electron affinities of radicals (calculated, gas phase, 298.15 K, ±0.6 kcal/mol)

| radical | anion | electron affinity (kcal/mol) |
| --- | --- | --- |
| CC(C)(C)COC(=O)[N]CCc1ccccc1 | CC(C)(C)COC(=O)[N-]CCc1ccccc1 | 66.1 |
| CC(C)(C)COC(=O)[N]CF | CC(C)(C)COC(=O)[N-]CF | 71.8 |